Computed conformers of O=C(N[C@@H]1CCCSCC1)c1ccnnn1 (gas phase, atoms numbered as in the SMILES, hydrogens last, ±0.1 kcal/mol)

| conformer | shape | energy above the lowest (kcal/mol) |
| --- | --- | --- |
| 1 | O1-C2-N3-C4 1°; C2-N3-C4-C5 -76°; O1-C2-C11-C12 -2° | 0.00 |
| 2 | O1-C2-N3-C4 -1°; C2-N3-C4-C5 -81°; O1-C2-C11-C12 -1° | 1.18 |
| 3 | O1-C2-N3-C4 0°; C2-N3-C4-C5 -80°; O1-C2-C11-C12 -2° | 1.85 |
| 4 | O1-C2-N3-C4 -2°; C2-N3-C4-C5 -82°; O1-C2-C11-C12 -2° | 2.50 |
| 5 | O1-C2-N3-C4 -1°; C2-N3-C4-C5 -159°; O1-C2-C11-C12 0° | 2.58 |